Molecules in contact, calculated (isolated molecules, best geometry found, against the relaxed molecules far apart, machine-learned potential, ±0.004 eV)

pair,binding energy (eV),closest contact
CCC/C=N/O with C#C (acetylene),0.158,N···H 2.35 Å
C#CC(C)=S with Cc1ccccc1 (toluene),0.234,H···C 2.76 Å
O=C(Cl)CBr with C1CO1 (ethylene oxide),0.245,H···O 2.16 Å